Calculated binding of pairs of molecules (isolated molecules, best geometry found, against the relaxed molecules far apart, from a machine-learned potential, ±0.4 kJ/mol)

pair: binding energy (kJ/mol)
O=C=CCl with C1CCOC1: 26
CC(C)=O with CC(N)=O: 37
C[O-] with NN: 94

18
O=C=CCl and C1CCOC1, binding energy 26 kJ/mol
O 0.5933 2.3859 -0.3326
C 1.0299 1.8252 -1.2526
C 1.5641 1.2511 -2.3105
Cl 2.6231 2.1839 -3.3088
H 1.3372 0.2329 -2.5612
C -0.0690 -0.4781 1.7045
C -1.4999 -0.7040 1.2248
C -1.4046 -0.2894 -0.2373
O -0.0548 -0.5565 -0.6456
C 0.7216 -0.9427 0.4946
H 0.1793 -1.0339 2.6057
H 0.1087 0.5822 1.8831
H -1.7609 -1.7593 1.3056
H -2.2384 -0.1223 1.7713
H -2.0787 -0.8441 -0.8875
H -1.5972 0.7791 -0.3565
H 0.8424 -2.0294 0.4966
H 1.7037 -0.4807 0.4064

19
CC(C)=O and CC(N)=O, binding energy 37 kJ/mol
C 1.9005 1.1316 0.7989
C 0.8831 0.4065 1.6339
C -0.1715 1.2505 2.2896
O 0.9005 -0.8039 1.7580
H 2.5845 0.4232 0.3417
H 1.3806 1.6987 0.0281
H 2.4556 1.8349 1.4204
H 0.2768 2.0899 2.8203
H -0.7674 0.6484 2.9680
H -0.8067 1.6515 1.4992
C -1.6270 -0.9562 -2.5846
C -0.7887 -0.6817 -1.3594
N -0.1029 -1.7433 -0.8747
O -0.7374 0.4229 -0.8401
H -2.5375 -1.4763 -2.2885
H -1.8967 -0.0122 -3.0448
H -1.0960 -1.5796 -3.3017
H -0.2269 -2.6532 -1.2733
H 0.3772 -1.6516 0.0089

11
C[O-] and NN, binding energy 94 kJ/mol
C -0.8741 -0.6501 -1.4453
O 0.3044 -0.8276 -0.7961
H -1.4092 -1.5990 -1.6932
H -0.7862 -0.1182 -2.4236
H -1.6297 -0.0490 -0.8752
N 0.2817 0.2741 1.7715
N 1.2623 1.0753 1.0425
H -0.5278 0.8765 1.8595
H 0.0213 -0.4380 1.0721
H 2.1597 0.7672 1.3969
H 1.1976 0.6890 0.0909